Calculated forces (±0.2 kcal/mol/Å), one bond to hydrogen stretched or pressed. Atoms in the order of the SMILES, hydrogens last

molecule                  bond     relaxed length (Å)  length (Å)  force on H, away from its neighbour (kcal/mol/Å)  energy above the relaxed shape (kcal/mol)
N/C=C/c1cccc(-c2ccco2)c1  N1–H15   1.007               1.309       -127.9                                            26.4
OOCc1ccc(C(F)(F)F)cc1     C13–H20  1.082               0.995       89.6                                              3.6
O=C(CC(F)F)/N=C\CF        C9–H16   1.090               1.001       86.9                                              3.5